## Conformers of CC(C)(C)c1n[nH]cc1[C@@](O)(/C=N/O)OC(F)(F)F (computed, gas phase, atoms numbered as in the SMILES, hydrogens last, machine-learned potential, ±0.004 eV)

{"conformer": "1", "shape": "C1-C2-C5-N6 16°; C8-C9-C10-O11 138°; C9-C10-O11-H31 153°; C9-C10-C12-N13 -133°; C12-N13-O14-H33 -179°; hydrogen bond O11-H···N13 2.14 Å", "relative_energy_ev": 0.000}
{"conformer": "2", "shape": "C1-C2-C5-N6 101°; C8-C9-C10-O11 -22°; C9-C10-O11-H31 146°; C9-C10-C12-N13 -127°; C12-N13-O14-H33 -180°; hydrogen bond O11-H···N13 2.06 Å", "relative_energy_ev": 0.005}
{"conformer": "3", "shape": "C1-C2-C5-N6 133°; C8-C9-C10-O11 142°; C9-C10-O11-H31 152°; C9-C10-C12-N13 -132°; C12-N13-O14-H33 -178°; hydrogen bond O11-H···N13 2.11 Å", "relative_energy_ev": 0.007}
{"conformer": "4", "shape": "C1-C2-C5-N6 -140°; C8-C9-C10-O11 -134°; C9-C10-O11-H31 149°; C9-C10-C12-N13 -127°; C12-N13-O14-H33 180°; hydrogen bond O11-H···N13 2.11 Å", "relative_energy_ev": 0.072}
{"conformer": "5", "shape": "C1-C2-C5-N6 97°; C8-C9-C10-O11 116°; C9-C10-O11-H31 152°; C9-C10-C12-N13 -130°; C12-N13-O14-H33 -179°; hydrogen bond O11-H···N13 2.13 Å", "relative_energy_ev": 0.076}